Conformers (calculated, isolated molecules, atoms numbered as in the SMILES, hydrogens last, ±0.004 eV):

**CO[C@H]1[C@@H](OC)CCCC[C@H]2CCOC[C@@]21/C=C(/C)N**

conformer	shape	ΔE (eV)
1	C1-O2-C3-C4 78°; C3-C4-O5-C6 -82°; C15-C16-C17-C18 -2°; C17-C18-N20-H48 164°; C10 on C11 equatorial; C17 on C16 axial; C3 on C16 equatorial; hydrogen bond N20-H···O14 1.91 Å	0.000
2	C1-O2-C3-C4 78°; C3-C4-O5-C6 -156°; C15-C16-C17-C18 25°; C17-C18-N20-H48 -11°; C10 on C11 equatorial; C17 on C16 axial; C3 on C16 equatorial; hydrogen bond N20-H···O14 1.85 Å	0.045
3	C1-O2-C3-C4 137°; C3-C4-O5-C6 67°; C15-C16-C17-C18 1°; C17-C18-N20-H48 35°; C10 on C11 equatorial; C17 on C16 axial; C3 on C16 equatorial; hydrogen bond N20-H···O14 1.90 Å	0.049
4	C1-O2-C3-C4 109°; C3-C4-O5-C6 -148°; C15-C16-C17-C18 -8°; C17-C18-N20-H48 38°; C10 on C11 equatorial; C17 on C16 axial; C3 on C16 equatorial; hydrogen bond N20-H···O14 1.92 Å	0.061
5	C1-O2-C3-C4 82°; C3-C4-O5-C6 -153°; C15-C16-C17-C18 -176°; C17-C18-N20-H48 159°; hydrogen bond N20-H···O2 1.94 Å	0.225

**O=S(=O)(Nc1ncon1)[C@]1(C(F)F)C[C@H]2CNS[C@H]2CS1**

conformer	shape	ΔE (eV)
1	O1-S2-N4-C5 -14°; S2-N4-C5-N6 141°; O1-S2-C10-C11 50°; S2-C10-C11-F12 176°	0.000
2	O1-S2-N4-C5 -163°; S2-N4-C5-N6 -175°; O1-S2-C10-C11 -173°; S2-C10-C11-F12 -158°	0.018
3	O1-S2-N4-C5 -14°; S2-N4-C5-N6 156°; O1-S2-C10-C11 -44°; S2-C10-C11-F12 -58°	0.041
4	O1-S2-N4-C5 -159°; S2-N4-C5-N6 166°; O1-S2-C10-C11 -44°; S2-C10-C11-F12 -180°	0.067
5	O1-S2-N4-C5 173°; S2-N4-C5-N6 -34°; O1-S2-C10-C11 49°; S2-C10-C11-F12 -65°; S2 on C10 axial; C11 on C10 equatorial; C16 on C15 equatorial; S18 on C19 axial	0.123